**Conformers of C#CC[C@@](O)(OC)C(N)=O, computed (gas phase, atoms numbered as in the SMILES, hydrogens last, machine-learned potential, ±0.4 kJ/mol)**

| conformer | shape | ΔE (kJ/mol) |
| --- | --- | --- |
| 1 | C2-C3-C4-O5 -173°; C3-C4-O5-H14 -124°; C3-C4-O6-C7 -175°; C3-C4-C8-N9 -65°; C4-C8-N9-H18 7°; hydrogen bond O5-H···O10 1.91 Å | 0.0 |
| 2 | C2-C3-C4-O5 -168°; C3-C4-O5-H14 -129°; C3-C4-O6-C7 -61°; C3-C4-C8-N9 -66°; C4-C8-N9-H18 -176°; hydrogen bond O5-H···O10 1.94 Å | 3.4 |
| 3 | C2-C3-C4-O5 67°; C3-C4-O5-H14 -117°; C3-C4-O6-C7 -172°; C3-C4-C8-N9 -67°; C4-C8-N9-H18 -13°; hydrogen bond O5-H···O10 1.96 Å | 4.3 |
| 4 | C2-C3-C4-O5 -57°; C3-C4-O5-H14 -112°; C3-C4-O6-C7 -171°; C3-C4-C8-N9 -74°; C4-C8-N9-H18 -176°; hydrogen bond O5-H···O10 1.98 Å | 10.5 |
| 5 | C2-C3-C4-O5 68°; C3-C4-O5-H14 -121°; C3-C4-O6-C7 -68°; C3-C4-C8-N9 -68°; C4-C8-N9-H18 -172°; hydrogen bond O5-H···O10 1.96 Å | 11.8 |